# Computed enthalpies of isomers (isolated molecules, 298.15 K)

## C9H13NOS (±0.9 kJ/mol)

isomer: enthalpy above the lowest of these (kJ/mol)
C=CC/C=C\S[C@H](C=C)C(N)=O: 0.0
C=CC/C=C/S[C@H](C=C)C(N)=O: 2.6

## C4H4N4O (±0.8 kJ/mol)

O/N=C/c1cnncn1: 0.0
O/N=C\c1cnncn1: 10.4

## C4H6F3NO (±0.8 kJ/mol)

C/N=C(/CO)C(F)(F)F: 0.0
C/N=C(\CO)C(F)(F)F: 12.3

## C9H9ClO (±0.9 kJ/mol)

ClC[C@H]1O[C@@H]1c1ccccc1: 0.0
ClC[C@H]1O[C@H]1c1ccccc1: 1.5

## C10H17Cl (±0.9 kJ/mol)

Cl[C@H]1CC[C@@H]2CCCC[C@H]2C1: 0.0
Cl[C@H]1CC[C@H]2CCCC[C@@H]2C1: 1.3
Cl[C@H]1CC[C@H]2CCCC[C@H]2C1: 11.2
Cl[C@H]1CC[C@@H]2CCCC[C@@H]2C1: 12.0

## C10H13N3O4S (±1.2 kJ/mol)

COC(=O)c1c(C/C=N/O)cnnc1OCSC: 0.0
COC(=O)c1c(C/C=N\O)cnnc1OCSC: 1.2

## C7H12O5 (±0.9 kJ/mol)

CO[C@](O)(CCC(=O)O)[C@H]1CO1: 0.0
CO[C@](O)(CCC(=O)O)[C@@H]1CO1: 11.3

## C10H10O4 (±3 kJ/mol)

Cc1ccc(OC(=O)CC(=O)O)cc1: 0.0
CC(=O)Oc1ccc(OC(C)=O)cc1: 30.1
COc1ccc([C@H]2O[C@@H]2C(=O)O)cc1: 177.7